Isomers of C14H16 (calculated, gas phase, 298.15 K, ±1 kJ/mol)

isomer	relative enthalpy (kJ/mol)
C(/C=C/C1CCC1)=C\c1ccccc1	0
C(=C/C1CCC1)/C=C/c1ccccc1	5
C(=C/c1ccccc1)/C=C/C1CCC1	10
C(/C=C\C1CCC1)=C/c1ccccc1	16